Heats of reaction (computed, isolated molecules, 298.15 K, ±0.7 kcal/mol)

reaction	type	reaction enthalpy (kcal/mol)	ΔG (kcal/mol)
C=CC(CCl)OCC=C[N+](=O)[O-] + 3 hydrogen ([H][H]) -> C=CC(CCl)OCC=CN + 2 water (O)	reduction of the nitro group with hydrogen	-111.6	-107.6
C=CC(CCl)OCC=C[N+](=O)[O-] + water (O) -> C=CC(CO)OCC=C[N+](=O)[O-] + hydrogen chloride (Cl)	exchange of chlorine for hydroxyl	4.9	5.5
C=CC(CCl)OCC=C[N+](=O)[O-] + hydrogen ([H][H]) -> C=CC(CCl)OCCC[N+](=O)[O-]	hydrogenation of the C=C bond	-32.1	-22.6
C=CC(CCl)OCC=C[N+](=O)[O-] + water (O) -> C=CC(CCl)OCCC(O)[N+](=O)[O-]	addition of water to the C=C bond	-15.8	-3.2
C=CC(CCl)OCC=C[N+](=O)[O-] + hydrogen chloride (Cl) -> O=[N+]([O-])C=CCOC(CCl)CCCl	addition of hydrogen chloride to the C=C bond	-15.6	-4.2
C=CC(CCl)OCC=C[N+](=O)[O-] + hydrogen ([H][H]) -> CCC(CCl)OCC=C[N+](=O)[O-]	hydrogenation of the C=C bond	-31.0	-22.1
C=CC(CCl)OCC=C[N+](=O)[O-] + bromine (BrBr) -> O=[N+]([O-])C=CCOC(CCl)C(Br)CBr	addition of bromine to the C=C bond	-27.5	-14.9
C=CC(CCl)OCC=C[N+](=O)[O-] + hydrogen chloride (Cl) -> C=CC(CCl)OCCC(Cl)[N+](=O)[O-]	addition of hydrogen chloride to the C=C bond	-12.5	-1.3